## Heats of reaction (calculated, gas phase, 298.15 K, from a machine-learned potential, ±0.04 eV)

reaction: heat of reaction (eV), Gibbs energy of reaction (eV)
C[Si](C)(C)c1nc(C(F)F)ncc1Cl + Cl (hydrogen chloride) = C[Si](C)(C)c1ccnc(C(F)F)n1 + ClCl (chlorine): 1.197, 1.166
C[Si](C)(C)c1nc(C(F)F)ncc1[N+](=O)[O-] + O (water) = C[Si](C)(C)c1ccnc(C(F)F)n1 + O[N+](=O)[O-] (nitric acid): 1.078, 1.004
C[Si](C)(CCl)c1ccnc(C(F)F)n1 + Cl (hydrogen chloride) = C[Si](C)(C)c1ccnc(C(F)F)n1 + ClCl (chlorine): 1.096, 1.063
C[Si](C)(C)c1cc([N+](=O)[O-])nc(C(F)F)n1 + O (water) = C[Si](C)(C)c1ccnc(C(F)F)n1 + O[N+](=O)[O-] (nitric acid): 1.120, 1.057
C[Si](C)(C)c1ncncc1Cl + Cl (hydrogen chloride) = C[Si](C)(C)c1ccncn1 + ClCl (chlorine): 1.216, 1.183
C[Si](C)(C)c1ccnc([N+](=O)[O-])n1 + O (water) = C[Si](C)(C)c1ccncn1 + O[N+](=O)[O-] (nitric acid): 1.128, 1.069
C[Si](C)(CCl)c1ccncn1 + Cl (hydrogen chloride) = C[Si](C)(C)c1ccncn1 + ClCl (chlorine): 1.086, 1.061
C[Si](C)(C)c1cc([N+](=O)[O-])ncn1 + O (water) = C[Si](C)(C)c1ccncn1 + O[N+](=O)[O-] (nitric acid): 1.192, 1.128
C[Si](C)(CCl)c1nccc(C(N)=O)n1 + Cl (hydrogen chloride) = C[Si](C)(C)c1nccc(C(N)=O)n1 + ClCl (chlorine): 1.098, 1.078
C[Si](C)(C)c1nccc(C(=O)O)n1 + N (ammonia) = C[Si](C)(C)c1nccc(C(N)=O)n1 + O (water): -0.176, -0.190
C[Si](C)(C)c1ncc([N+](=O)[O-])c(C(N)=O)n1 + O (water) = C[Si](C)(C)c1nccc(C(N)=O)n1 + O[N+](=O)[O-] (nitric acid): 0.823, 0.760
C[Si](C)(C)c1ncc([N+](=O)[O-])cn1 + O (water) = C[Si](C)(C)c1ncccn1 + O[N+](=O)[O-] (nitric acid): 1.164, 1.106
C[Si](C)(C)c1nccc([N+](=O)[O-])n1 + O (water) = C[Si](C)(C)c1ncccn1 + O[N+](=O)[O-] (nitric acid): 1.197, 1.133
C[Si](C)(C)c1nccc(Cl)n1 + Cl (hydrogen chloride) = C[Si](C)(C)c1ncccn1 + ClCl (chlorine): 1.360, 1.333
C[Si](C)(CCl)c1ncccn1 + Cl (hydrogen chloride) = C[Si](C)(C)c1ncccn1 + ClCl (chlorine): 1.120, 1.103
ClCc1ccc(-c2ccncn2)cc1 + Cl (hydrogen chloride) = Cc1ccc(-c2ccncn2)cc1 + ClCl (chlorine): 1.161, 1.112
Cc1ccc(-c2ccnc([N+](=O)[O-])n2)cc1 + O (water) = Cc1ccc(-c2ccncn2)cc1 + O[N+](=O)[O-] (nitric acid): 1.116, 1.057
Cc1ccc(-c2ncncc2Cl)cc1 + Cl (hydrogen chloride) = Cc1ccc(-c2ccncn2)cc1 + ClCl (chlorine): 1.097, 1.070
Cc1ccc(-c2cc([N+](=O)[O-])ncn2)cc1 + O (water) = Cc1ccc(-c2ccncn2)cc1 + O[N+](=O)[O-] (nitric acid): 1.184, 1.119
Cc1ccc(-c2ncc(Cl)c(C(=O)O)n2)cc1 + Cl (hydrogen chloride) = Cc1ccc(-c2nccc(C(=O)O)n2)cc1 + ClCl (chlorine): 0.992, 0.967
Cc1ccc(-c2nccc(C)n2)cc1 + O=CO (formic acid) = Cc1ccc(-c2nccc(C(=O)O)n2)cc1 + C (methane): -0.278, -0.145
Cc1ccc(-c2ncccn2)cc1 + O=C=O (carbon dioxide) = Cc1ccc(-c2nccc(C(=O)O)n2)cc1: 0.192, 0.674
CNC(=O)c1ccnc(-c2ccc(C)cc2)n1 + O (water) = Cc1ccc(-c2nccc(C(=O)O)n2)cc1 + CN (methylamine): 0.450, 0.431
Cc1ccc(-c2nc(Cl)cc(P(C)C)n2)cc1 + Cl (hydrogen chloride) = Cc1ccc(-c2nccc(P(C)C)n2)cc1 + ClCl (chlorine): 1.368, 1.345
Cc1ccc(-c2nccc(P(C)C)n2)cc1[N+](=O)[O-] + O (water) = Cc1ccc(-c2nccc(P(C)C)n2)cc1 + O[N+](=O)[O-] (nitric acid): 1.256, 1.153
CP(C)c1ccnc(-c2ccc(CCl)cc2)n1 + Cl (hydrogen chloride) = Cc1ccc(-c2nccc(P(C)C)n2)cc1 + ClCl (chlorine): 1.172, 1.123
Cc1ccc(-c2nccc(P(C)CCl)n2)cc1 + Cl (hydrogen chloride) = Cc1ccc(-c2nccc(P(C)C)n2)cc1 + ClCl (chlorine): 1.170, 1.125
Cc1ccc(-c2ncc([N+](=O)[O-])c(S)n2)cc1 + O (water) = Cc1ccc(-c2nccc(S)n2)cc1 + O[N+](=O)[O-] (nitric acid): 1.131, 1.045
Cc1ccc(-c2nccc(S)n2)c(Cl)c1 + Cl (hydrogen chloride) = Cc1ccc(-c2nccc(S)n2)cc1 + ClCl (chlorine): 1.067, 1.038
Sc1ccnc(-c2ccc(CCl)cc2)n1 + Cl (hydrogen chloride) = Cc1ccc(-c2nccc(S)n2)cc1 + ClCl (chlorine): 1.171, 1.120
Cc1ccc(-c2nc(S)cc(Cl)n2)cc1 + Cl (hydrogen chloride) = Cc1ccc(-c2nccc(S)n2)cc1 + ClCl (chlorine): 1.340, 1.317